**Calculated bonds broken and formed (isolated molecules, 298.15 K, bond dissociation enthalpies in kcal/mol, from a machine-learned potential, ±0.5 kcal/mol)**

O=C(O)C(O)C(=O)OCC1CC1 + Cl -> O=C(O)C(O)Cl + O=COCC1CC1: ΔH 10.8 kcal/mol
  broken: C-C in O=C(O)C(O)C(=O)OCC1CC1 74.9, Cl-H in Cl 103.0
  formed: C-Cl in O=C(O)C(O)Cl 68.4, C-H in O=COCC1CC1 98.7

COC(=N)CCCl + N -> NCCl + COC(C)=N: ΔH 4.1 kcal/mol
  broken: C-C in COC(=N)CCCl 82.1, N-H in N 107.2
  formed: C-N in NCCl 89.0, C-H in COC(C)=N 96.2